# Reaction enthalpies from bond strengths (computed, isolated molecules, 298.15 K, bond dissociation enthalpies in kcal/mol, from a machine-learned potential, ±0.5 kcal/mol)

C=CC=CB(O)O + O → C=CC(O)=CB(O)O + [H][H]; broken C-H in C=CC=CB(O)O 99.0, O-H in O 118.6; formed C-O in C=CC(O)=CB(O)O 105.5, H-H in [H][H] 104.1; ΔH 217.6 - 209.6 = 8.0 kcal/mol